**Enthalpies of homolysis (computed, isolated molecules, 298.15 K, ±0.5 kcal/mol)**

CCC1CN(CO)CCO1

bond	radicals formed	enthalpy of homolysis (kcal/mol)
C-C	[CH3] + [CH2]C1CN(CO)CCO1	90.8
C-C	[CH2]C + OCN1C[CH]OCC1	88.7
C-N	CCC1C[N]CCO1 + [CH2]O	82.0
C-O	[CH2]N1CCOC(CC)C1 + [OH]	90.7
C-H	[CH2]CC1CN(CO)CCO1 + [H]	101.5
C-H	C[CH]C1CN(CO)CCO1 + [H]	100.1
C-H	CC[C]1CN(CO)CCO1 + [H]	96.2
C-H	CCC1[CH]N(CO)CCO1 + [H]	92.6
C-H	CCC1CN([CH]O)CCO1 + [H]	94.0
O-H	CCC1CN(C[O])CCO1 + [H]	105.0
C-H	CCC1CN(CO)[CH]CO1 + [H]	93.4
C-H	CCC1CN(CO)C[CH]O1 + [H]	97.1

CCC1CN(Cc2ccccc2)CCO1

bond	radicals formed	enthalpy of homolysis (kcal/mol)
C-C	[CH3] + [CH2]C1CN(Cc2ccccc2)CCO1	90.7
C-C	[CH2]C + [CH]1CN(Cc2ccccc2)CCO1	88.8
C-N	CCC1C[N]CCO1 + [CH2]c1ccccc1	69.4
C-C	[CH2]N1CCOC(CC)C1 + [c]1ccccc1	95.8
C-H	[CH2]CC1CN(Cc2ccccc2)CCO1 + [H]	101.6
C-H	C[CH]C1CN(Cc2ccccc2)CCO1 + [H]	100.0
C-H	CC[C]1CN(Cc2ccccc2)CCO1 + [H]	96.2
C-H	CCC1[CH]N(Cc2ccccc2)CCO1 + [H]	93.2
C-H	CCC1CN([CH]c2ccccc2)CCO1 + [H]	84.8
C-H	CCC1CN(Cc2[c]cccc2)CCO1 + [H]	112.7
C-H	CCC1CN(Cc2c[c]ccc2)CCO1 + [H]	112.4
C-H	CCC1CN(Cc2cc[c]cc2)CCO1 + [H]	112.8
C-H	CCC1CN(Cc2ccccc2)[CH]CO1 + [H]	94.2
C-H	CCC1CN(Cc2ccccc2)C[CH]O1 + [H]	97.1

CCC1CN(N(C)C)CCO1

bond	radicals formed	enthalpy of homolysis (kcal/mol)
C-C	[CH3] + [CH2]C1CN(N(C)C)CCO1	90.7
C-C	[CH2]C + CN(C)N1C[CH]OCC1	89.1
N-N	CCC1C[N]CCO1 + C[N]C	57.2
C-N	CCC1CN([N]C)CCO1 + [CH3]	64.0
C-H	[CH2]CC1CN(N(C)C)CCO1 + [H]	101.6
C-H	C[CH]C1CN(N(C)C)CCO1 + [H]	100.0
C-H	CC[C]1CN(N(C)C)CCO1 + [H]	96.4
C-H	CCC1[CH]N(N(C)C)CCO1 + [H]	93.1
C-H	[CH2]N(C)N1CCOC(CC)C1 + [H]	92.8
C-H	CCC1CN(N(C)C)[CH]CO1 + [H]	93.1
C-H	CCC1CN(N(C)C)C[CH]O1 + [H]	97.3

CCC1CN(NC(C)=O)CCO1

bond	radicals formed	enthalpy of homolysis (kcal/mol)
C-C	[CH3] + [CH2]C1CN(NC(C)=O)CCO1	90.4
C-C	[CH2]C + CC(=O)NN1C[CH]OCC1	89.3
N-N	CCC1C[N]CCO1 + CC([NH])=O	71.2
C-N	CCC1CN([NH])CCO1 + C[C]=O	75.7
C-C	CCC1CN(N[C]=O)CCO1 + [CH3]	87.7
C-H	[CH2]CC1CN(NC(C)=O)CCO1 + [H]	101.1
C-H	C[CH]C1CN(NC(C)=O)CCO1 + [H]	99.6
C-H	CC[C]1CN(NC(C)=O)CCO1 + [H]	96.1
C-H	CCC1[CH]N(NC(C)=O)CCO1 + [H]	95.0
N-H	CCC1CN([N]C(C)=O)CCO1 + [H]	84.1
C-H	[CH2]C(=O)NN1CCOC(CC)C1 + [H]	97.7
C-H	CCC1CN(NC(C)=O)[CH]CO1 + [H]	95.0
C-H	CCC1CN(NC(C)=O)C[CH]O1 + [H]	97.1

CCC1CN(S(C)(=O)=O)CCO1

bond	radicals formed	enthalpy of homolysis (kcal/mol)
C-C	[CH3] + [CH2]C1CN(S(C)(=O)=O)CCO1	91.0
C-C	[CH2]C + CS(=O)(=O)N1C[CH]OCC1	89.8
N-S	CCC1C[N]CCO1 + C[S](=O)=O	72.0
C-S	CCC1CN([S](=O)=O)CCO1 + [CH3]	73.8
C-H	[CH2]CC1CN(S(C)(=O)=O)CCO1 + [H]	102.2
C-H	C[CH]C1CN(S(C)(=O)=O)CCO1 + [H]	100.1
C-H	CC[C]1CN(S(C)(=O)=O)CCO1 + [H]	96.9
C-H	CCC1[CH]N(S(C)(=O)=O)CCO1 + [H]	96.0
C-H	[CH2]S(=O)(=O)N1CCOC(CC)C1 + [H]	103.5
C-H	CCC1CN(S(C)(=O)=O)[CH]CO1 + [H]	96.0
C-H	CCC1CN(S(C)(=O)=O)C[CH]O1 + [H]	97.9

CCC1CN(S)CCO1

bond	radicals formed	enthalpy of homolysis (kcal/mol)
C-C	[CH3] + [CH2]C1CN(S)CCO1	90.8
C-C	[CH2]C + SN1C[CH]OCC1	88.9
N-S	CCC1C[N]CCO1 + [SH]	62.5
C-H	[CH2]CC1CN(S)CCO1 + [H]	101.7
C-H	C[CH]C1CN(S)CCO1 + [H]	100.0
C-H	CC[C]1CN(S)CCO1 + [H]	96.3
C-H	CCC1[CH]N(S)CCO1 + [H]	96.9
S-H	CCC1CN([S])CCO1 + [H]	70.8
C-H	CCC1CN(S)[CH]CO1 + [H]	95.3
C-H	CCC1CN(S)C[CH]O1 + [H]	97.7